Calculated bonds broken and formed (isolated molecules, 298.15 K, bond dissociation enthalpies in kJ/mol, ±2 kJ/mol)

COC(=O)CNC(=O)C(N)Br + Cl (hydrogen chloride) → NCl + COC(=O)CNC(=O)CBr; broken N-C in COC(=O)CNC(=O)C(N)Br 356.9, Cl-H in Cl (hydrogen chloride) 431.1; formed N-Cl in NCl 256.4, C-H in COC(=O)CNC(=O)CBr 393.9; ΔH 788.0 - 650.3 = 137.7 kJ/mol

COC(=O)CNC(=O)C(N)C(=O)OC + CCl (chloromethane) → COC(=O)CNC(C)=O + COC(=O)C(N)Cl; broken C-C in COC(=O)CNC(=O)C(N)C(=O)OC 289.8, C-Cl in CCl (chloromethane) 349.7; formed C-C in COC(=O)CNC(C)=O 373.1, C-Cl in COC(=O)C(N)Cl 279.8; ΔH 639.5 - 652.9 = -13.4 kJ/mol

COC(=O)CNC(=O)C(N)C(C)C + N (ammonia) → CC(C)N + COC(=O)CNC(=O)CN; broken C-C in COC(=O)CNC(=O)C(N)C(C)C 315.7, N-H in N (ammonia) 448.6; formed C-N in CC(C)N 359.6, C-H in COC(=O)CNC(=O)CN 362.4; ΔH 764.3 - 722.0 = 42.3 kJ/mol

COC(=O)CNC(=O)C(N)C(N)=O + O (water) → COC(=O)CNC(=O)C(N)C(=O)O + N (ammonia); broken C-N in COC(=O)CNC(=O)C(N)C(N)=O 443.6, O-H in O (water) 496.4; formed C-O in COC(=O)CNC(=O)C(N)C(=O)O 475.8, N-H in N (ammonia) 448.6; ΔH 940.0 - 924.4 = 15.6 kJ/mol

COC(=O)CNC(=O)C(N)Cl + OO (hydrogen peroxide) → COC(=O)CNO + NC(Cl)C(=O)O; broken N-C in COC(=O)CNC(=O)C(N)Cl 419.0, O-O in OO (hydrogen peroxide) 209.5; formed N-O in COC(=O)CNO 262.5, C-O in NC(Cl)C(=O)O 460.4; ΔH 628.5 - 722.9 = -94.4 kJ/mol

COC(=O)CNC(=O)C(N)N(C)C + OO (hydrogen peroxide) → COC(=O)CNC(=O)O + CN(C)C(N)O; broken C-C in COC(=O)CNC(=O)C(N)N(C)C 349.2, O-O in OO (hydrogen peroxide) 209.5; formed C-O in COC(=O)CNC(=O)O 457.9, C-O in CN(C)C(N)O 403.0; ΔH 558.7 - 860.9 = -302.2 kJ/mol